Bond lengths and angles of O=[N+]([O-])c1cccc(-c2ccc(F)cc2)c1 (calculated, gas phase, atoms numbered as in the SMILES, hydrogens last):

bond: length (Å)
- O1=N2: 1.222
- N2-O3: 1.222
- N2-C4: 1.471
- C4:C5: 1.385
- C5:C6: 1.389
- C6:C7: 1.390
- C7:C8: 1.398
- C8-C9: 1.479
- C9:C10: 1.397
- C10:C11: 1.389
- C11:C12: 1.383
- C12-F13: 1.341
- C12:C14: 1.383
- C14:C15: 1.389
- C8:C16: 1.395
- C16:C4: 1.385
- C15:C9: 1.397

angle: value (degrees)
- O1-N2-O3: 124.8
- O1-N2-C4: 117.5
- O3-N2-C4: 117.7
- N2-C4-C5: 118.7
- N2-C4-C16: 118.4
- C5-C4-C16: 122.9
- C4-C5-C6: 117.8
- C5-C6-C7: 120.5
- C6-C7-C8: 121.1
- C7-C8-C9: 121.0
- C7-C8-C16: 118.6
- C9-C8-C16: 120.4
- C8-C9-C10: 120.6
- C8-C9-C15: 120.7